**Isomers, calculated (gas phase, 298.15 K, from a machine-learned potential, ±0.01 eV)**

**C5H12O3S**

isomer,ΔH relative to the lowest isomer listed (eV)
C[S@@](=O)C[C@@H](O)CCO,0.000
C[S@@](=O)C[C@H](O)CCO,0.018

**C13H14O**

isomer,ΔH relative to the lowest isomer listed (eV)
C=CCc1cccc(/C=C/C(C)=O)c1,0.000
C=CCc1cccc(/C=C\C(C)=O)c1,0.202

**C6H13N**

isomer,ΔH relative to the lowest isomer listed (eV)
CC/C=C/CCN,0.000
CCC/C=C/CN,0.034
C/C=C/CN(C)C,0.441